Heart of single atoms of Zn, Zn20, computed:

Start (Å):
Zn (-0.03, 2.35, 0.00); Zn (1.00, 4.47, 0.11); Zn (2.99, 5.57, -0.03); Zn (5.31, 5.39, -0.13); Zn (7.01, 3.76, -0.01); Zn (7.61, 1.74, -0.05); Zn (6.78, -0.35, -0.02); Zn (5.26, -2.07, 0.15); Zn (3.72, -3.72, 0.04); Zn (1.93, -5.27, -0.08); Zn (0.48, -7.03, -0.04); Zn (-1.98, -5.29, -0.05); Zn (-3.77, -3.68, -0.02); Zn (-5.37, -2.21, -0.08); Zn (-6.82, -0.42, 0.07); Zn (-7.50, 1.74, 0.02); Zn (-6.95, 3.93, -0.08); Zn (-5.32, 5.35, 0.03); Zn (-2.96, 5.62, -0.02); Zn (-1.10, 4.38, -0.05)

Relaxed: Zn20
Energy released: 5.3 eV, ±2%

Relaxed positions (Å):
Zn -0.91 5.79 -0.08
Zn 0.93 8.20 -0.01
Zn 3.32 7.48 0.01
Zn 5.32 5.98 0.02
Zn 6.72 3.90 0.02
Zn 7.41 1.49 0.02
Zn 7.31 -1.01 0.01
Zn 6.44 -3.36 0.01
Zn 4.91 -5.34 0.01
Zn 2.83 -6.74 -0.00
Zn 0.40 -7.36 -0.02
Zn -2.09 -7.10 -0.03
Zn -4.32 -5.96 -0.03
Zn -6.04 -4.14 -0.03
Zn -7.07 -1.86 -0.03
Zn -7.29 0.64 -0.03
Zn -6.75 3.08 -0.03
Zn -5.53 5.26 -0.03
Zn -3.73 6.99 -0.02
Zn -1.58 8.31 -0.01

Heated to 2200 K, 1.5 ps at each temperature: 20 Zn

* * *

House of single atoms of C, C16:

Start (Å):
C -2.81 -0.03 -0.05
C -1.45 0.09 -0.03
C -0.08 0.02 0.10
C 1.10 -0.00 0.06
C 2.53 -0.05 -0.01
C 2.75 0.95 0.04
C 2.75 2.30 -0.07
C 2.66 3.63 0.05
C 1.91 4.55 -0.04
C 1.11 5.55 0.17
C 0.16 6.39 -0.05
C -0.65 5.65 -0.03
C -1.63 4.77 -0.06
C -2.64 3.82 0.06
C -2.61 2.53 -0.06
C -2.67 1.32 0.05

Relaxed: C16
Energy released: 13.0 eV, ±2%

Relaxed positions (Å):
C -2.39 0.33 -0.04
C -1.40 -0.39 -0.02
C -0.09 -0.72 0.01
C 1.13 -0.53 0.04
C 2.29 0.17 0.06
C 3.01 1.16 0.08
C 3.34 2.48 0.08
C 3.15 3.69 0.08
C 2.45 4.85 0.06
C 1.46 5.58 0.03
C 0.14 5.90 0.00
C -1.07 5.71 -0.02
C -2.23 5.01 -0.05
C -2.96 4.02 -0.06
C -3.28 2.71 -0.07
C -3.10 1.49 -0.06